**Enthalpies of homolysis (computed, isolated molecules, 298.15 K, ±0.6 kcal/mol)**

COC(O)(CCC#N)Oc1ccccc1:

bond	radicals formed	enthalpy of homolysis (kcal/mol)
C-C	[CH2]CC(O)(OC)Oc1ccccc1 + [C]#N	121.3
C-H	COC(O)(CCC#N)Oc1cc[c]cc1 + [H]	113.3
C-H	COC(O)(CCC#N)Oc1c[c]ccc1 + [H]	112.4
O-H	COC([O])(CCC#N)Oc1ccccc1 + [H]	112.3
C-H	COC(O)(CCC#N)Oc1[c]cccc1 + [H]	111.8
C-O	COC([O])(O)CCC#N + [c]1ccccc1	105.0
C-H	COC(O)([CH]CC#N)Oc1ccccc1 + [H]	101.6
C-O	CO[C](CCC#N)Oc1ccccc1 + [OH]	101.3
C-H	[CH2]OC(O)(CCC#N)Oc1ccccc1 + [H]	97.3
C-H	COC(O)(C[CH]C#N)Oc1ccccc1 + [H]	93.1
C-C	CO[C](O)Oc1ccccc1 + [CH2]CC#N	91.2
C-O	C[O] + N#CCC[C](O)Oc1ccccc1	91.1
C-O	[CH3] + N#CCCC([O])(O)Oc1ccccc1	88.7
C-C	[CH2]C(O)(OC)Oc1ccccc1 + [CH2]C#N	85.4
C-O	CO[C](O)CCC#N + [O]c1ccccc1	72.2

CC(C)CC(=O)OCC1CC1:

bond	radicals formed	enthalpy of homolysis (kcal/mol)
C-H	CC(C)CC(=O)OCC1[CH]C1 + [H]	109.0
C-H	CC(C)CC(=O)OC[C]1CC1 + [H]	107.2
C-H	[CH2]C(C)CC(=O)OCC1CC1 + [H]	102.1
C-O	CC(C)C[C]=O + [O]CC1CC1	99.8
C-C	[CH2]OC(=O)CC(C)C + [CH]1CC1	98.7
C-H	C[C](C)CC(=O)OCC1CC1 + [H]	96.8
C-H	CC(C)CC(=O)O[CH]C1CC1 + [H]	96.5
C-H	CC(C)[CH]C(=O)OCC1CC1 + [H]	94.5
C-C	[CH2]C(C)C + O=[C]OCC1CC1	93.6
C-C	[CH3] + C[CH]CC(=O)OCC1CC1	89.1
C-O	CC(C)CC([O])=O + [CH2]C1CC1	86.8
C-C	C[CH]C + [CH2]C(=O)OCC1CC1	84.8